Conformers, calculated (gas phase, atoms numbered as in the SMILES, hydrogens last, ±0.004 eV)

**O=C(Oc1ccncc1)[C@@H]1CC[C@@H]2COC[C@H]21**

conformer: shape | energy above the lowest (eV)
- 1: O1-C2-O3-C4 -1°; C2-O3-C4-C5 131°; O1-C2-C10-C11 14° | 0.000
- 2: O1-C2-O3-C4 3°; C2-O3-C4-C5 47°; O1-C2-C10-C11 9° | 0.003
- 3: O1-C2-O3-C4 -2°; C2-O3-C4-C5 -50°; O1-C2-C10-C11 106° | 0.014
- 4: O1-C2-O3-C4 -3°; C2-O3-C4-C5 -46°; O1-C2-C10-C11 113° | 0.015
- 5: O1-C2-O3-C4 -2°; C2-O3-C4-C5 -52°; O1-C2-C10-C11 -120° | 0.035

**O=C(Oc1ccncc1)[C@@H]1CC[C@H]2COC[C@H]21**

- 1: O1-C2-O3-C4 -1°; C2-O3-C4-C5 134°; O1-C2-C10-C11 15° | 0.000
- 2: O1-C2-O3-C4 -1°; C2-O3-C4-C5 53°; O1-C2-C10-C11 101° | 0.005
- 3: O1-C2-O3-C4 -1°; C2-O3-C4-C5 -135°; O1-C2-C10-C11 90° | 0.005
- 4: O1-C2-O3-C4 -6°; C2-O3-C4-C5 132°; O1-C2-C10-C11 99° | 0.021
- 5: O1-C2-O3-C4 5°; C2-O3-C4-C5 54°; O1-C2-C10-C11 12° | 0.032

**O=C(Oc1ccncc1)C1CCCC1**

- 1: O1-C2-O3-C4 -4°; C2-O3-C4-C5 -51°; O1-C2-C10-C11 104° | 0.000
- 2: O1-C2-O3-C4 -2°; C2-O3-C4-C5 55°; O1-C2-C10-C11 103° | 0.003
- 3: O1-C2-O3-C4 0°; C2-O3-C4-C5 139°; O1-C2-C10-C11 -100° | 0.003
- 4: O1-C2-O3-C4 4°; C2-O3-C4-C5 48°; O1-C2-C10-C11 10° | 0.010
- 5: O1-C2-O3-C4 2°; C2-O3-C4-C5 50°; O1-C2-C10-C11 113° | 0.027

**O=C(Oc1ccncc1)[C@@H]1CCC[C@@H]2SCCC[C@@H]21**

- 1: O1-C2-O3-C4 0°; C2-O3-C4-C5 130°; O1-C2-C10-C11 9°; C2 on C10 equatorial; S15 on C14 equatorial; C18 on C19 axial; C13 on C14 axial; C10 on C19 equatorial | 0.000
- 2: O1-C2-O3-C4 2°; C2-O3-C4-C5 57°; O1-C2-C10-C11 -162°; C2 on C10 equatorial; S15 on C14 equatorial; C18 on C19 axial; C13 on C14 axial; C10 on C19 equatorial | 0.053
- 3: O1-C2-O3-C4 -3°; C2-O3-C4-C5 132°; O1-C2-C10-C11 -165°; C2 on C10 equatorial; S15 on C14 equatorial; C18 on C19 axial; C13 on C14 axial; C10 on C19 equatorial | 0.053
- 4: O1-C2-O3-C4 2°; C2-O3-C4-C5 48°; O1-C2-C10-C11 167°; C2 on C10 equatorial; S15 on C14 equatorial; C18 on C19 axial; C13 on C14 axial; C10 on C19 equatorial | 0.063
- 5: O1-C2-O3-C4 -1°; C2-O3-C4-C5 124°; O1-C2-C10-C11 139°; C2 on C10 equatorial; S15 on C14 equatorial; C18 on C19 axial; C13 on C14 axial; C10 on C19 equatorial | 0.068